Calculated conformers of C=C/C(C)=C/CCO (gas phase, atoms numbered as in the SMILES, hydrogens last, from a machine-learned potential, ±0.4 kJ/mol)

conformer: shape, relative energy (kJ/mol)
- 1: C1-C2-C3-C4 0°; C3-C5-C6-C7 101°; C5-C6-C7-O8 -63°; C6-C7-O8-H20 55°, 0.00
- 2: C1-C2-C3-C4 0°; C3-C5-C6-C7 -89°; C5-C6-C7-O8 -58°; C6-C7-O8-H20 66°, 5.46
- 3: C1-C2-C3-C4 0°; C3-C5-C6-C7 98°; C5-C6-C7-O8 176°; C6-C7-O8-H20 -180°, 6.20
- 4: C1-C2-C3-C4 0°; C3-C5-C6-C7 99°; C5-C6-C7-O8 174°; C6-C7-O8-H20 64°, 6.75
- 5: C1-C2-C3-C4 -1°; C3-C5-C6-C7 123°; C5-C6-C7-O8 63°; C6-C7-O8-H20 -176°, 7.13